Isomers, computed (isolated molecules, 298.15 K):

**C5H5F3O (±0.19 kcal/mol)**

isomer	enthalpy above the lowest of these (kcal/mol)
O=CC/C=C/C(F)(F)F	0.0
O=CC/C=C\C(F)(F)F	1.4

**C15H15N (±0.3 kcal/mol)**

isomer	enthalpy above the lowest of these (kcal/mol)
C(=C\C1CCC1)/c1cc2ccccc2cn1	0.0
C(=C/C1CCC1)/c1cc2ccccc2cn1	2.8

**C14H22F3NO2 (±0.3 kcal/mol)**

isomer	enthalpy above the lowest of these (kcal/mol)
OCC[C@]1(C(F)(F)F)CC[C@@H]2NC[C@H]3OCC[C@H]3[C@H]2C1	0.0
OCC[C@]1(C(F)(F)F)CC[C@H]2NC[C@@H]3OCC[C@@H]3[C@@H]2C1	1.3
OCC[C@]1(C(F)(F)F)CC[C@H]2NC[C@@H]3OCC[C@@H]3[C@H]2C1	4.0
OCC[C@]1(C(F)(F)F)CC[C@H]2NC[C@H]3OCC[C@@H]3[C@@H]2C1	10.4

**C6H7F4NO (±0.5 kcal/mol)**

isomer	enthalpy above the lowest of these (kcal/mol)
O=C1C[C@H](F)CCN1C(F)(F)F	0.0
C=C[C@H](F)N/C=C\OC(F)(F)F	37.5
O=C1C[C@H](C(F)(F)F)CCN1F	42.5

**C13H18F3N3O2 (±0.9 kcal/mol)**

isomer	enthalpy above the lowest of these (kcal/mol)
OCC[C@]12CC[C@H](Cn3cncn3)[C@@H](OC(F)(F)F)[C@H]1C2	0.0
OCC[C@H]1CCC[C@@H](COc2nncnc2C(F)(F)F)C1	10.5
Cc1conc1N[C@H]1CCN[C@H]2C[C@H](OC(F)(F)F)[C@H]2C1	26.0

**C8H13NO3S (±0.2 kcal/mol)**

isomer	enthalpy above the lowest of these (kcal/mol)
C=C[C@H](OC/C=C/C(N)=O)[S@@](C)=O	0.0
C=C[C@H](OC/C=C/C(N)=O)[S@](C)=O	1.1
C=C[C@H](OC/C=C\C(N)=O)[S@@](C)=O	1.7
C=C[C@H](OC/C=C\C(N)=O)[S@](C)=O	3.1